# Calculated molecules in contact (isolated molecules, best geometry found, against the relaxed molecules far apart, ±0.4 kJ/mol)

pair,interaction energy (kJ/mol),closest contact
COC with N#N,-4.9,H···N 2.99 Å
FC(F)C(Cl)Cl with C,-5.7,H···H 2.51 Å
COCCl with FC(F)F,-14.5,O···H 2.40 Å
C[C@@H](Br)[S@@](C)=O with ClC(Cl)Cl,-16.7,S···H 2.94 Å
C1=CCNC=C1 with c1ccccc1,-20.2,H···C 2.59 Å
O=CC(=O)[SiH3] with O,-22.6,O···H 2.02 Å
COCF with c1cnc[nH]1,-23.9,O···H 1.94 Å
CN(C)CCCl with CC(C)=O,-24.6,H···O 2.38 Å
OC(O)(S)CBr with c1cc[nH]c1,-30.5,H···N 2.47 Å
N[C@@H](Cl)CO with CN(C)C,-31.9,H···N 1.83 Å
CC(N)=O with OO,-53.4,O···H 1.74 Å
O=C(O)/C=C/S with CC(N)=O,-68.0,H···O 1.64 Å